# Isomers (calculated, gas phase, 298.15 K)

## C8H13NO3 (±0.2 kcal/mol)

isomer,relative enthalpy (kcal/mol)
CC(=O)N[C@H]1C[C@H](C(C)=O)CO1,1.6
CC(=O)N[C@H]1C[C@@H](C(C)=O)CO1,0.0

## C4H2Cl2S (±0.3 kcal/mol)

isomer,relative enthalpy (kcal/mol)
Clc1ccc(Cl)s1,3.9
Clc1cscc1Cl,0.0

## C13H18NO2PS (±0.3 kcal/mol)

isomer,relative enthalpy (kcal/mol)
CO[C@H]1CCc2c(S)cc(/C=N\O)c(P(C)C)c21,2.4
CO[C@H]1CCc2c(S)cc(/C=N/O)c(P(C)C)c21,0.0

## C10H15NSi (±0.2 kcal/mol)

isomer,relative enthalpy (kcal/mol)
C[Si](C)(C)[C@@H]1C=C[C@@H](C#N)C=C1,0.4
C[Si](C)(C)[C@@H]1C=C[C@H](C#N)C=C1,0.0

## C10H13NS (±0.5 kcal/mol)

isomer,relative enthalpy (kcal/mol)
C#CC[C@H](CN)Cc1cccs1,39.1
CC#C[C@H](CN)Cc1cccs1,35.5
c1cc(CSCC2CC2)ccn1,19.5
C=CCCSCc1ccncc1,13.9
C=C(C)CSCc1ccncc1,8.9
S[C@H]1CCN(c2ccccc2)C1,0.0

## C9H14NOP (±0.5 kcal/mol)

isomer,relative enthalpy (kcal/mol)
Cc1cc(P(C)C)ccc1NO,16.5
CCOC[P@](C)c1ccncc1,2.6
COCc1cccnc1P(C)C,0.6
COCc1ncccc1P(C)C,0.0

## C12H18BN3O5 (±0.3 kcal/mol)

isomer,relative enthalpy (kcal/mol)
O=C(NC1(/C=N\O)CCCCCC1)OB(O)c1ccon1,2.2
O=C(NC1(/C=N/O)CCCCCC1)OB(O)c1ccon1,0.0

## C5H5N3O3 (±0.5 kcal/mol)

isomer,relative enthalpy (kcal/mol)
CC(=O)c1nonc1/C=N/O,131.9
N#CC/C=N/C(=O)C[N+](=O)[O-],121.2
COc1cnc([N+](=O)[O-])cn1,116.0
NC(=O)c1[nH]cnc1C(=O)O,0.0